# Electron affinities of radicals, computed (isolated molecules, 298.15 K, ±3 kJ/mol)

radical,anion,electron affinity (kJ/mol)
CC(=O)C1CCCC(Cc2ccccc2)[N]1,CC(=O)C1CCCC(Cc2ccccc2)[N-]1,152.3
[CH2]C(=O)C1CCCC(Cc2ccccc2)N1,[CH2-]C(=O)C1CCCC(Cc2ccccc2)N1,197.9